## Computed proton affinities (isolated molecules, 298.15 K, ±0.02 eV)

### CC(=O)C(O)C(=O)CCC(=O)O

ion formed: atom | proton affinity (eV)
CC(=O)C(O)C(=O)CCC(O)=[OH+]: O | 8.849
CC(=O)C(O)C(=[OH+])CCC(=O)O: O | 8.800
CC(=[OH+])C(O)C(=O)CCC(=O)O: O | 8.691
CC(=O)C([OH2+])C(=O)CCC(=O)O: O | 8.603

### Nc1cnc(C(=O)O)nc1

Nc1cnc(C(=O)O)[nH+]c1: N | 9.485
Nc1cnc(C(O)=[OH+])nc1: O | 9.232
[NH3+]c1cnc(C(=O)O)nc1: N | 8.204
Nc1cnc(C(=O)[OH2+])nc1: O | 8.188

### CCCc1cccc(CO)c1

CCCc1cccc(C[OH2+])c1: O | 8.384

### C=CC(OC(C)=O)B(O)O

C=CC(OC(C)=[OH+])B(O)O: O | 8.862
C=CC([OH+]C(C)=O)B(O)O: O | 8.234

### CSCC(=O)N(C)CO

CSCC(=[OH+])N(C)CO: O | 9.377

### NCN1CC1B(O)O

NC[NH+]1CC1B(O)O: N | 9.903
[NH3+]CN1CC1B(O)O: N | 9.611